Enthalpies of isomers of C14H26N4O2, calculated (gas phase, 298.15 K, ±1.3 kJ/mol):

isomer: relative enthalpy (kJ/mol)
CC(=O)[C@@H]1C[C@H](CN[C@@H]2C[C@@H]3NCN[C@H]3O2)CCCN1: 80
CC(=O)[C@@H]1C[C@@H](CN[C@@H]2C[C@@H]3NCN[C@H]3O2)CCCN1: 67
CC(=O)[C@@H]1C[C@H](CN[C@@H]2C[C@@H]3NCN[C@@H]3O2)CCCN1: 3
CC(=O)[C@@H]1C[C@@H](CN[C@H]2C[C@@H]3NCN[C@@H]3O2)CCCN1: 0